Calculated conformers of CC(=O)N[C@@H]1CO[C@@H](N)C1 (gas phase, atoms numbered as in the SMILES, hydrogens last, machine-learned potential, ±0.1 kcal/mol)

| conformer | shape | energy above the lowest (kcal/mol) |
| --- | --- | --- |
| 1 | C1-C2-N4-C5 -175°; C2-N4-C5-C6 -171°; O7-C8-N9-H19 -57° | 0.00 |
| 2 | C1-C2-N4-C5 175°; C2-N4-C5-C6 -78°; O7-C8-N9-H19 -56° | 0.61 |
| 3 | C1-C2-N4-C5 -176°; C2-N4-C5-C6 -66°; O7-C8-N9-H19 -64° | 0.94 |
| 4 | C1-C2-N4-C5 179°; C2-N4-C5-C6 65°; O7-C8-N9-H19 -65° | 0.96 |
| 5 | C1-C2-N4-C5 -176°; C2-N4-C5-C6 -145°; O7-C8-N9-H19 -56° | 1.87 |